Bond dissociation enthalpy by substituent (computed, isolated molecules, 298.15 K, from a machine-learned potential, ±0.5 kcal/mol)

| substituent | molecule | product | bond dissociation enthalpy (kcal/mol) |
| --- | --- | --- | --- |
| methylsulfonyl | CC(=O)ON1CCC(S(C)(=O)=O)CC1 | CC(=O)ON1[CH]CC(S(C)(=O)=O)CC1 + [H] | 95.2 |
| bromo | CC(=O)ON1CCC(Br)CC1 | CC(=O)ON1[CH]CC(Br)CC1 + [H] | 94.7 |
| ethyl | CCC1CCN(OC(C)=O)CC1 | CCC1C[CH]N(OC(C)=O)CC1 + [H] | 94.5 |
| tert-butyl | CC(=O)ON1CCC(C(C)(C)C)CC1 | CC(=O)ON1[CH]CC(C(C)(C)C)CC1 + [H] | 95.3 |
| methoxycarbonyl | COC(=O)C1CCN(OC(C)=O)CC1 | COC(=O)C1C[CH]N(OC(C)=O)CC1 + [H] | 95.2 |
| fluoro | CC(=O)ON1CCC(F)CC1 | CC(=O)ON1[CH]CC(F)CC1 + [H] | 95.2 |
| vinyl | C=CC1CCN(OC(C)=O)CC1 | C=CC1C[CH]N(OC(C)=O)CC1 + [H] | 94.8 |
| cyano | CC(=O)ON1CCC(C#N)CC1 | CC(=O)ON1[CH]CC(C#N)CC1 + [H] | 95.7 |
| methyl | CC(=O)ON1CCC(C)CC1 | CC(=O)ON1[CH]CC(C)CC1 + [H] | 94.6 |
| methoxy | COC1CCN(OC(C)=O)CC1 | COC1C[CH]N(OC(C)=O)CC1 + [H] | 95.6 |
| dimethylamino | CC(=O)ON1CCC(N(C)C)CC1 | CC(=O)ON1[CH]CC(N(C)C)CC1 + [H] | 94.4 |
| trifluoromethyl | CC(=O)ON1CCC(C(F)(F)F)CC1 | CC(=O)ON1[CH]CC(C(F)(F)F)CC1 + [H] | 94.6 |
| nitro | CC(=O)ON1CCC([N+](=O)[O-])CC1 | CC(=O)ON1[CH]CC([N+](=O)[O-])CC1 + [H] | 95.6 |
| acetamido | CC(=O)NC1CCN(OC(C)=O)CC1 | CC(=O)NC1C[CH]N(OC(C)=O)CC1 + [H] | 94.2 |
| methylthio | CSC1CCN(OC(C)=O)CC1 | CSC1C[CH]N(OC(C)=O)CC1 + [H] | 94.5 |
| acetoxy | CC(=O)OC1CCN(OC(C)=O)CC1 | CC(=O)OC1C[CH]N(OC(C)=O)CC1 + [H] | 95.6 |
| carboxy | CC(=O)ON1CCC(C(=O)O)CC1 | CC(=O)ON1[CH]CC(C(=O)O)CC1 + [H] | 95.5 |
| acetyl | CC(=O)ON1CCC(C(C)=O)CC1 | CC(=O)ON1[CH]CC(C(C)=O)CC1 + [H] | 95.8 |
| benzyl | CC(=O)ON1CCC(Cc2ccccc2)CC1 | CC(=O)ON1[CH]CC(Cc2ccccc2)CC1 + [H] | 94.1 |
| hydroxy | CC(=O)ON1CCC(O)CC1 | CC(=O)ON1[CH]CC(O)CC1 + [H] | 95.5 |
| formyl | CC(=O)ON1CCC(C=O)CC1 | CC(=O)ON1[CH]CC(C=O)CC1 + [H] | 95.3 |
| carbamoyl | CC(=O)ON1CCC(C(N)=O)CC1 | CC(=O)ON1[CH]CC(C(N)=O)CC1 + [H] | 95.9 |
| aminomethyl | CC(=O)ON1CCC(CN)CC1 | CC(=O)ON1[CH]CC(CN)CC1 + [H] | 95.5 |
| amino | CC(=O)ON1CCC(N)CC1 | CC(=O)ON1[CH]CC(N)CC1 + [H] | 94.5 |
| hydroxymethyl | CC(=O)ON1CCC(CO)CC1 | CC(=O)ON1[CH]CC(CO)CC1 + [H] | 96.0 |
| cyclopropyl | CC(=O)ON1CCC(C2CC2)CC1 | CC(=O)ON1[CH]CC(C2CC2)CC1 + [H] | 94.6 |
| chloro | CC(=O)ON1CCC(Cl)CC1 | CC(=O)ON1[CH]CC(Cl)CC1 + [H] | 94.7 |
| mercapto | CC(=O)ON1CCC(S)CC1 | CC(=O)ON1[CH]CC(S)CC1 + [H] | 94.5 |
| isopropyl | CC(=O)ON1CCC(C(C)C)CC1 | CC(=O)ON1[CH]CC(C(C)C)CC1 + [H] | 95.0 |
| ethynyl | C#CC1CCN(OC(C)=O)CC1 | C#CC1C[CH]N(OC(C)=O)CC1 + [H] | 94.5 |
| H | CC(=O)ON1CCCCC1 | CC(=O)ON1[CH]CCCC1 + [H] | 95.3 |
| phenyl | CC(=O)ON1CCC(c2ccccc2)CC1 | CC(=O)ON1[CH]CC(c2ccccc2)CC1 + [H] | 95.3 |

| substituent | molecule | product | bond dissociation enthalpy (kcal/mol) |
| --- | --- | --- | --- |
| fluoro | CP(C)(=O)c1cccc(CF)c1 | CP(C)(=O)c1[c]ccc(CF)c1 + [H] | 111.9 |
| benzyl | CP(C)(=O)c1cccc(CCc2ccccc2)c1 | CP(C)(=O)c1[c]ccc(CCc2ccccc2)c1 + [H] | 112.7 |
| cyclopropyl | CP(C)(=O)c1cccc(CC2CC2)c1 | CP(C)(=O)c1[c]ccc(CC2CC2)c1 + [H] | 111.7 |
| carboxy | CP(C)(=O)c1cccc(CC(=O)O)c1 | CP(C)(=O)c1[c]ccc(CC(=O)O)c1 + [H] | 111.8 |
| hydroxy | CP(C)(=O)c1cccc(CO)c1 | CP(C)(=O)c1[c]ccc(CO)c1 + [H] | 111.7 |
| H | Cc1cccc(P(C)(C)=O)c1 | Cc1cc[c]c(P(C)(C)=O)c1 + [H] | 111.8 |
| ethynyl | C#CCc1cccc(P(C)(C)=O)c1 | C#CCc1cc[c]c(P(C)(C)=O)c1 + [H] | 111.8 |

| substituent | molecule | product | bond dissociation enthalpy (kcal/mol) |
| --- | --- | --- | --- |
| methoxymethyl | COCCC(N)C#N | COCC[C](N)C#N + [H] | 81.7 |
| aminomethyl | N#CC(N)CCN | N#C[C](N)CCN + [H] | 81.3 |
| H | CC(N)C#N | C[C](N)C#N + [H] | 82.9 |
| carboxy | N#CC(N)CC(=O)O | N#C[C](N)CC(=O)O + [H] | 82.3 |
| 2-thienyl | N#CC(N)Cc1cccs1 | N#C[C](N)Cc1cccs1 + [H] | 82.9 |
| chloromethyl | N#CC(N)CCCl | N#C[C](N)CCCl + [H] | 83.0 |
| allyl | C=CCCC(N)C#N | C=CCC[C](N)C#N + [H] | 84.0 |
| methylthio | CSCC(N)C#N | CSC[C](N)C#N + [H] | 81.0 |
| 4-methoxyphenyl | COc1ccc(CC(N)C#N)cc1 | COc1ccc(C[C](N)C#N)cc1 + [H] | 84.2 |
| 4-chlorophenyl | N#CC(N)Cc1ccc(Cl)cc1 | N#C[C](N)Cc1ccc(Cl)cc1 + [H] | 83.3 |
| isopropyl | CC(C)CC(N)C#N | CC(C)C[C](N)C#N + [H] | 82.5 |
| chloro | N#CC(N)CCl | N#C[C](N)CCl + [H] | 81.8 |
| dimethylphosphino | CP(C)CC(N)C#N | CP(C)C[C](N)C#N + [H] | 81.0 |
| 4-cyanophenyl | N#Cc1ccc(CC(N)C#N)cc1 | N#C[C](N)Cc1ccc(C#N)cc1 + [H] | 83.5 |
| trifluoromethyl | N#CC(N)CC(F)(F)F | N#C[C](N)CC(F)(F)F + [H] | 81.1 |
| methyl | CCC(N)C#N | CC[C](N)C#N + [H] | 83.3 |
| dimethylamino | CN(C)CC(N)C#N | CN(C)C[C](N)C#N + [H] | 80.3 |
| 4-methylphenyl | Cc1ccc(CC(N)C#N)cc1 | Cc1ccc(C[C](N)C#N)cc1 + [H] | 83.0 |
| 4-pyridyl | N#CC(N)Cc1ccncc1 | N#C[C](N)Cc1ccncc1 + [H] | 83.2 |
| cyano | N#CCC(N)C#N | N#CC[C](N)C#N + [H] | 82.9 |